Calculated bonds broken and formed (gas phase, 298.15 K, bond dissociation enthalpies in kJ/mol, ±2 kJ/mol):

CN(C)C(C)(C)CCO + CCl → CCC(C)(C)N(C)C + OCCl: ΔH 2.6 kJ/mol
  broken: C-C in CN(C)C(C)(C)CCO 372.6, C-Cl in CCl 349.7
  formed: C-C in CCC(C)(C)N(C)C 371.6, C-Cl in OCCl 348.1